# Deprotonation enthalpies, computed (gas phase, 298.15 K, ±0.5 kcal/mol)

## C#Cc1cccc(OCSC)c1

ion formed: atom; deprotonation enthalpy (kcal/mol)
[C-]#Cc1cccc(OCSC)c1: C; 369.5

## CSc1nccc(CO)n1

CSc1nccc(C[O-])n1: O; 362.2

## NCNc1c[nH]nn1

NCNc1c[n-]nn1: N; 339.9
NC[N-]c1c[nH]nn1: N; 364.5
[NH-]CNc1c[nH]nn1: N; 383.3